Geometry, computed (gas phase, Å, at the energy minimum):

C=C/C=C(\C(=O)C(=O)OC)c1cccs1, C11H10O3S:

25
C=C/C=C(\C(=O)C(=O)OC)c1cccs1
O -0.6914 1.3380 2.2612
C 2.4075 -1.2806 -2.1912
H -2.7653 4.5262 -0.5484
H 2.2486 -0.5998 1.0706
C -0.3732 0.5486 1.4023
H -1.9425 -3.3855 0.3256
C -0.4137 -0.9477 1.7386
H -1.5982 4.0388 -1.8966
H -1.9194 2.7058 0.8521
C -1.9918 3.8624 -0.9041
H -0.3019 -3.4595 1.0325
C 1.0384 0.0380 -0.6052
C -0.4955 1.9710 -0.6263
H -1.7047 -3.2009 2.0878
C 2.8436 -1.4029 -0.9026
O 0.1587 -1.4419 2.6707
C -1.5305 2.8589 -0.1433
O -1.1939 -1.5954 0.8730
C 2.0581 -0.6490 0.0083
C 0.0492 0.9136 0.0219
S 1.0369 -0.2632 -2.3024
H 3.6953 -1.9994 -0.6159
H -0.1416 2.1693 -1.6339
C -1.2886 -3.0094 1.1027
H 2.8156 -1.7355 -3.0775

Rotational constants (GHz): 0.585, 0.506, 0.327

CC(=O)C[C@@H]1C(=O)OC[C@@H]1N, C7H11NO3:

22
CC(=O)C[C@@H]1C(=O)OC[C@@H]1N
C -0.1323 0.8695 -0.2198
H -0.9276 -1.0603 -0.7751
H -2.1379 0.1668 -0.4844
H -3.0403 -1.9760 0.8460
H -2.3596 -2.1723 2.4862
C -0.0204 1.4715 -1.6070
C -1.3560 -0.7199 1.2830
O -0.8998 -0.1206 2.2333
H 1.5069 0.5012 1.1588
C -2.1273 -2.0013 1.4401
N 1.5956 -0.8735 -0.3887
C 2.0519 1.5900 -0.6487
C 1.3121 0.4731 0.0902
H 3.0468 1.3044 -0.9787
C -1.1773 -0.2173 -0.1314
H 1.5657 -0.9110 -1.4016
O -0.8792 1.6077 -2.4285
H -1.5170 -2.8225 1.0623
H 2.1081 2.5022 -0.0530
O 1.2642 1.8551 -1.8246
H 2.5275 -1.1524 -0.1135
H -0.4042 1.6858 0.4550

Rotational constants (GHz): 1.911, 0.757, 0.644

CC(=O)C[C@@H]1C(=O)OC[C@H]1N, C7H11NO3:

22
CC(=O)C[C@@H]1C(=O)OC[C@H]1N
H 1.3420 -2.0413 2.9001
H -1.7635 2.1162 -0.1707
H -1.4630 -0.3714 0.0316
H 2.5551 -0.8692 2.4218
H 1.4588 -0.4944 3.7755
H -0.3470 2.2572 0.5815
N -0.7692 2.2188 -0.3368
C -0.4943 -0.3437 -0.4774
H 1.5700 -0.7330 0.0178
C 0.5592 -0.3577 1.8442
C 1.5401 -0.9738 2.8055
H 0.4712 -1.9960 0.4893
H 0.7939 1.2003 -1.2236
O -0.8777 -0.4235 -2.8008
O -0.5086 -2.3914 -1.8075
C -0.2771 1.0620 -1.0538
C -0.9794 0.9516 -2.4034
H -0.5280 1.5617 -3.1788
C -0.6215 -1.2028 -1.7265
C 0.5745 -0.9089 0.4378
H -2.0355 1.2131 -2.3080
O -0.2000 0.5263 2.1821

Rotational constants (GHz): 1.731, 0.796, 0.578